## Computed geometry (gas phase, Å, at the energy minimum)

### N#CCC(=O)/C=C(\O)S, C5H5NO2S

Rotational constants (GHz): 2.259, 0.810, 0.598

14
C5H5NO2S
C -0.515 -1.357 -2.181
C 0.430 0.401 -0.123
N -0.011 -1.231 -3.214
S 2.132 2.405 0.556
C -0.591 -0.536 0.196
H -2.203 -1.319 -0.944
H -0.289 0.482 2.089
H -0.993 -2.504 -0.496
C 0.881 1.236 0.870
O 0.411 1.208 2.095
H 2.131 2.879 1.806
O -1.097 -0.639 1.327
C -1.130 -1.488 -0.865
H 0.845 0.462 -1.115

### N#CCC(=O)/C=C(\O)c1ccc([N+](=O)[O-])cc1, C11H8N2O4

Rotational constants (GHz): 1.095, 0.196, 0.167

25
C11H8N2O4
O 0.120 0.141 3.833
O 0.937 -1.213 1.847
C 1.382 -1.508 -0.812
H -0.457 2.767 4.028
H -0.900 1.409 0.966
H -0.969 0.201 -3.367
H 0.797 -0.915 2.785
C -0.321 -0.259 -2.638
C -2.052 2.791 2.677
C 0.292 -0.350 1.083
C -1.199 2.079 3.623
C 1.520 -1.774 -2.167
O 1.652 -2.230 -4.829
C -0.448 0.891 3.031
H -1.791 1.715 4.461
C -0.402 0.706 1.611
H 2.032 -1.986 -0.096
C 0.665 -1.141 -3.054
H 2.268 -2.455 -2.538
H -1.228 0.666 -0.948
N -2.712 3.329 1.895
N 0.802 -1.421 -4.491
C -0.448 -0.001 -1.283
O 0.057 -0.826 -5.254
C 0.404 -0.618 -0.362

### N#CCC(=O)/C=C(/O)c1ccncc1, C10H8N2O2

Rotational constants (GHz): 1.516, 0.379, 0.337

22
C10H8N2O2
H -2.295 -3.651 -1.046
N -0.510 -3.149 -1.931
C 0.112 1.093 1.086
H -0.214 -1.733 2.332
N 2.286 3.939 1.639
C -1.353 -2.048 0.029
C 0.549 -2.335 -1.882
H 1.596 -0.714 -0.937
C -0.248 -1.199 0.061
C 0.334 3.371 -0.007
C 0.093 1.862 -0.156
C -0.095 -0.236 1.172
O -0.180 -0.775 2.410
H 0.537 3.777 -0.995
H -2.144 -1.962 0.761
H -0.586 3.825 0.367
H 1.294 -2.478 -2.653
C 0.725 -1.351 -0.920
H 0.264 1.629 2.014
C 1.421 3.703 0.909
C -1.439 -2.992 -0.988
O -0.146 1.424 -1.262

### N#CC/C(O)=C\C(=O)CF, C6H6FNO2

Rotational constants (GHz): 3.407, 0.632, 0.536

16
C6H6FNO2
H -1.970 2.829 -0.239
C -2.080 1.843 -0.689
C -0.821 -0.149 0.272
H 1.941 0.444 0.330
N 3.353 -2.369 0.747
C 0.276 -0.898 0.498
H -2.264 1.954 -1.756
F -3.163 1.211 -0.114
C -0.783 1.080 -0.500
H 0.990 -2.470 1.323
O 0.144 -2.017 1.224
C 2.646 -1.533 0.376
C 1.652 -0.542 -0.028
H -1.762 -0.479 0.682
O 0.219 1.560 -1.013
H 1.624 -0.463 -1.113

### N#CCCC(=O)/C=C(/O)Br, C6H6BrNO2

Rotational constants (GHz): 2.887, 0.330, 0.298

16
C6H6BrNO2
C 0.802 0.676 0.328
C 1.448 1.682 -0.615
H 1.549 -0.010 0.734
H -0.681 -1.137 1.531
C -0.265 -0.137 -0.378
C -1.921 -1.956 0.115
O -2.470 -2.790 1.010
H 0.701 2.371 -1.004
O -0.491 0.021 -1.562
N 3.319 3.033 0.621
Br -2.613 -2.124 -1.619
C 2.495 2.445 0.063
H 1.880 1.171 -1.474
H -3.143 -3.325 0.577
H 0.353 1.179 1.187
C -0.960 -1.098 0.486

### N#CCCC(=O)/C=C(\O)Br, C6H6BrNO2

Rotational constants (GHz): 3.520, 0.282, 0.261

16
C6H6BrNO2
H 2.046 0.564 1.236
N 1.559 -0.758 4.055
H -1.415 -1.493 -1.064
C 1.367 -0.235 3.042
C 1.101 0.397 1.751
H -0.209 1.486 -2.204
O -0.782 1.158 -2.961
H -0.771 -0.642 1.415
O 0.391 1.260 -0.728
H 0.615 -1.452 0.731
C -0.113 0.166 -0.435
Br -2.383 -0.833 -3.778
H 0.658 1.377 1.919
C -0.986 -0.544 -1.337
C -1.257 0.015 -2.545
C 0.177 -0.467 0.902